# Conformers (computed, gas phase, atoms numbered as in the SMILES, hydrogens last, from a machine-learned potential, ±0.4 kJ/mol)

## CNc1n[nH]nc1/N=C(\C(C)=O)c1nnc(NN)n1C(N)=O

conformer,shape,relative energy (kJ/mol)
1,C1-N2-C3-N4 123°; N6-C7-N8-C9 -31°; N8-C9-C10-C11 105°; N8-C9-C13-N14 -179°; N15-C16-N17-N18 -9°; hydrogen bond N17-H···O22 1.93 Å; hydrogen bond N21-H···N8 1.74 Å,0.0
2,C1-N2-C3-N4 -150°; N6-C7-N8-C9 -38°; N8-C9-C10-C11 109°; N8-C9-C13-N14 173°; N15-C16-N17-N18 -9°; hydrogen bond N17-H···O22 1.93 Å; hydrogen bond N21-H···N8 1.74 Å,5.4
3,C1-N2-C3-N4 6°; N6-C7-N8-C9 136°; N8-C9-C10-C11 124°; N8-C9-C13-N14 177°; N15-C16-N17-N18 -11°; hydrogen bond N17-H···O22 1.92 Å; hydrogen bond N21-H···N8 1.73 Å,10.9
4,C1-N2-C3-N4 15°; N6-C7-N8-C9 89°; N8-C9-C10-C11 88°; N8-C9-C13-N14 -167°; N15-C16-N17-N18 -12°; hydrogen bond N17-H···O22 1.94 Å; hydrogen bond N21-H···N8 1.76 Å,11.0

## CNc1nc(Br)c(C(=O)Cc2ncc(CCO)cn2)[nH]1

conformer,shape,relative energy (kJ/mol)
1,C1-N2-C3-N4 -162°; C5-C7-C8-O9 -180°; C7-C8-C10-C11 179°; C8-C10-C11-N12 92°; C13-C14-C15-C16 -83°,0.0
2,C1-N2-C3-N4 13°; C5-C7-C8-O9 180°; C7-C8-C10-C11 -179°; C8-C10-C11-N12 -90°; C13-C14-C15-C16 91°,0.8
3,C1-N2-C3-N4 161°; C5-C7-C8-O9 179°; C7-C8-C10-C11 -72°; C8-C10-C11-N12 167°; C13-C14-C15-C16 90°,1.0
4,C1-N2-C3-N4 12°; C5-C7-C8-O9 -178°; C7-C8-C10-C11 70°; C8-C10-C11-N12 -167°; C13-C14-C15-C16 -99°,2.6
5,C1-N2-C3-N4 13°; C5-C7-C8-O9 -179°; C7-C8-C10-C11 179°; C8-C10-C11-N12 93°; C13-C14-C15-C16 100°,4.1

## CNc1nc(C#N)cc(C(F)(F)F)c1OC

conformer,shape,relative energy (kJ/mol)
1,C1-N2-C3-N4 12°; C8-C9-C10-F11 122°; C9-C14-O15-C16 101°,0.0
2,C1-N2-C3-N4 139°; C8-C9-C10-F11 118°; C9-C14-O15-C16 108°,15.4

## CNc1nc(C(=O)Nc2conc2C#CC2CCCCC2)n[nH]1

conformer,shape,relative energy (kJ/mol)
1,C1-N2-C3-N4 12°; N4-C5-C6-O7 4°; C5-C6-N8-C9 -179°; C6-N8-C9-C10 0°; C15 on C16 axial,0.0
2,C1-N2-C3-N4 160°; N4-C5-C6-O7 0°; C5-C6-N8-C9 180°; C6-N8-C9-C10 0°; C15 on C16 axial,0.8
3,C1-N2-C3-N4 10°; N4-C5-C6-O7 179°; C5-C6-N8-C9 -179°; C6-N8-C9-C10 -1°,19.5
4,C1-N2-C3-N4 162°; N4-C5-C6-O7 -180°; C5-C6-N8-C9 179°; C6-N8-C9-C10 1°,22.2
5,C1-N2-C3-N4 -12°; N4-C5-C6-O7 178°; C5-C6-N8-C9 180°; C6-N8-C9-C10 -1°,23.6